**Bonds broken and formed, computed (isolated molecules, 298.15 K, bond dissociation enthalpies in kJ/mol, ±2 kJ/mol)**

COC(=O)C(N)C(=O)NCc1ccccc1 + water (O) → COC(=O)C(N)O + O=CNCc1ccccc1; broken C-C in COC(=O)C(N)C(=O)NCc1ccccc1 291, O-H in water (O) 496; formed C-O in COC(=O)C(N)O 336, C-H in O=CNCc1ccccc1 395; ΔH 787 - 731 = 56 kJ/mol

C=Cc1cc(Cl)cc(C2CC2)c1 + ammonia (N) → C=CN + Clc1cccc(C2CC2)c1; broken C-C in C=Cc1cc(Cl)cc(C2CC2)c1 485, N-H in ammonia (N) 449; formed C-N in C=CN 427, C-H in Clc1cccc(C2CC2)c1 472; ΔH 934 - 899 = 35 kJ/mol

N#CCCc1ccncc1 + methane (C) → Cc1ccncc1 + CCC#N; broken C-C in N#CCCc1ccncc1 431, C-H in methane (C) 438; formed C-C in Cc1ccncc1 432, C-H in CCC#N 430; ΔH 869 - 862 = 7 kJ/mol